Calculated electron affinities of radicals (gas phase, 298.15 K, ±2 kJ/mol)

radical: anion; electron affinity (kJ/mol)
C=CN1CCC(C(C)C)[CH]C1=O: C=CN1CCC(C(C)C)[CH-]C1=O; 172.1